Effects of one substituent (computed, isolated molecules, 298.15 K, machine-learned potential, ±0.4 kcal/mol)

Bond dissociation enthalpy

substituent: molecule | product | bond dissociation enthalpy (kcal/mol)
vinyl: C=CC(O)CC | C=CC([O])CC + [H] | 106.5
cyanomethyl: CCC(O)CC#N | CCC([O])CC#N + [H] | 107.3
chloromethyl: CCC(O)CCl | CCC([O])CCl + [H] | 107.8
fluoromethyl: CCC(O)CF | CCC([O])CF + [H] | 108.0
methoxycarbonyl: CCC(O)C(=O)OC | CCC([O])C(=O)OC + [H] | 110.3

phenyl: NCC(CC1CCC1)c1ccccc1 | NC[CH]c1ccccc1 + [CH2]C1CCC1 | 77.6
amino: NCC(N)CC1CCC1 | N[CH]CN + [CH2]C1CCC1 | 79.9
carbamoyl: NCC(CC1CCC1)C(N)=O | NC[CH]C(N)=O + [CH2]C1CCC1 | 83.8
chloromethyl: NCC(CCl)CC1CCC1 | NC[CH]CCl + [CH2]C1CCC1 | 86.0
trifluoromethyl: NCC(CC1CCC1)C(F)(F)F | NC[CH]C(F)(F)F + [CH2]C1CCC1 | 90.0

Deprotonation enthalpy

substituent: molecule | product | deprotonation enthalpy (kcal/mol)
nitro: O=[N+]([O-])C(Cl)CO | O=[N+]([O-])[C-](Cl)CO | 339.5
formyl: O=CC(Cl)CO | O=C[C-](Cl)CO | 346.4
carboxy: O=C(O)C(Cl)CO | O=C(O)[C-](Cl)CO | 352.8
methylsulfonyl: CS(=O)(=O)C(Cl)CO | CS(=O)(=O)[C-](Cl)CO | 353.0
carbamoyl: NC(=O)C(Cl)CO | NC(=O)[C-](Cl)CO | 359.3